Calculated positions (Å) and forces (meV/Å, ±9), distorted molecules. Atoms in the order of the SMILES, hydrogens last

## CC(=O)N/C=C\[C@H](O)CC(=O)O

Energy above the relaxed shape: 451 meV

23
positions, forces
C -3.684 -0.087 1.595 407 1343 -2376
C -2.327 0.350 2.099 -1269 92 916
O -2.165 0.653 3.259 12 223 978
N -1.322 0.391 1.219 632 -208 -1750
C -0.058 0.829 1.565 1355 142 -458
C 1.039 0.900 0.769 -1034 203 -973
C 1.114 0.592 -0.744 -920 -3836 3298
O -0.161 0.171 -1.238 136 753 1577
C 2.119 -0.579 -0.915 -277 156 123
C 2.296 -0.905 -2.378 1133 -854 1753
O 1.561 -0.572 -3.254 -489 270 -1118
O 3.401 -1.677 -2.547 -484 157 -1618
H -4.385 0.787 1.471 850 -808 381
H -3.555 -0.517 0.574 -346 63 703
H -4.099 -0.793 2.252 -529 -818 806
H -1.480 0.120 0.256 161 125 224
H 0.029 1.134 2.593 -96 -59 171
H 1.961 1.300 1.181 -236 -112 94
H 1.478 1.378 -1.261 946 2845 -1707
H -0.001 -0.018 -2.139 47 -370 -1627
H 3.093 -0.329 -0.486 -81 38 -103
H 1.774 -1.484 -0.372 33 532 -411
H 3.441 -1.868 -3.519 50 123 1115

## CO[C@](O)(C[Si](C)(C)C)P(C)C

Energy above the relaxed shape: 514 meV

33
positions, forces
C 2.146 1.137 1.537 22 -18 -41
O 0.775 0.782 1.628 -19 -20 2
C 0.426 -0.456 1.038 0 67 24
O 1.095 -1.509 1.707 13 7 -63
C 0.823 -0.572 -0.425 134 -8 -197
Si 0.132 0.650 -1.697 145 328 -772
C -0.024 2.388 -1.038 -44 -23 134
C -1.528 0.075 -2.336 -47 -29 58
C 1.309 0.704 -3.216 3030 -5371 6199
P -1.444 -0.481 1.247 -35 -10 -5
C -1.775 -2.206 0.710 -4 33 -13
C -1.533 -0.715 3.067 7 -19 -1
H 2.789 0.316 1.851 0 -5 4
H 2.284 1.984 2.201 -3 20 16
H 2.414 1.436 0.522 0 8 12
H 0.888 -1.428 2.643 -14 3 22
H 0.556 -1.578 -0.758 1 -13 0
H 1.915 -0.540 -0.476 22 -23 14
H 0.939 2.798 -0.731 -2 0 -4
H -0.432 3.039 -1.813 -1 -5 -19
H -0.692 2.418 -0.176 11 24 -3
H -2.294 0.116 -1.563 -33 -12 -2
H -1.848 0.715 -3.161 16 -5 17
H -1.476 -0.948 -2.715 2 10 2
H 1.453 -0.379 -3.533 -355 1292 -62
H 1.019 1.283 -3.926 -1711 3655 -4629
H 2.338 0.959 -2.802 -1147 117 -712
H -2.767 -2.491 1.058 -11 2 4
H -1.038 -2.899 1.116 16 -24 12
H -1.774 -2.268 -0.377 2 -3 3
H -1.082 0.143 3.564 6 9 3
H -1.051 -1.636 3.402 1 8 -1
H -2.581 -0.762 3.358 -4 2 -1

## OCC/C=C(/c1ccc(C(F)(F)F)cc1)C1CC1

Energy above the relaxed shape: 280 meV

33
positions, forces
O 2.786 -0.491 2.715 15 5 10
C 2.664 -1.873 2.432 -12 -13 -3
C 2.267 -2.130 0.980 -11 19 21
C 0.927 -1.533 0.687 -10 14 -3
C 0.712 -0.393 0.006 -9 -25 24
C -0.665 0.135 -0.143 -15 24 7
C -1.757 -0.718 -0.323 21 -5 -38
C -3.048 -0.216 -0.430 59 24 32
C -3.262 1.154 -0.357 120 -217 343
C -4.640 1.723 -0.505 898 -1838 3740
F -4.803 2.236 -1.616 -697 2395 -5270
F -5.590 0.796 -0.361 -349 -555 430
F -4.879 2.684 0.396 -56 230 751
C -2.187 2.022 -0.190 37 -43 -1
C -0.900 1.514 -0.094 -13 -7 -22
C 1.839 0.404 -0.572 37 20 -6
C 2.604 -0.135 -1.755 -25 6 12
C 1.696 1.048 -1.923 27 14 6
H 1.937 -0.084 2.523 -14 5 -7
H 3.640 -2.308 2.635 5 -1 -2
H 1.939 -2.341 3.105 4 -1 2
H 3.028 -1.710 0.326 10 0 -9
H 2.235 -3.211 0.821 4 -18 -9
H 0.072 -2.033 1.133 9 1 -8
H -1.591 -1.783 -0.403 4 -3 2
H -3.881 -0.886 -0.574 -21 -11 7
H -2.356 3.087 -0.132 -7 15 12
H -0.067 2.192 0.029 8 -2 0
H 2.442 0.945 0.148 -16 -13 -14
H 3.670 0.028 -1.781 8 1 -5
H 2.271 -1.078 -2.162 2 0 2
H 0.765 0.892 -2.447 -3 -6 -3
H 2.145 2.019 -2.071 -12 -18 -1

## CC(=O)O/C=C/[C@H](O)F

Energy above the relaxed shape: 3335 meV

16
positions, forces
C -2.051 2.333 1.106 -3601 -2446 2405
C -1.429 1.552 0.032 3252 -476 1603
O -1.398 1.897 -1.088 -299 -519 -1330
O -0.538 0.417 0.543 -6063 6089 3372
C 0.132 -0.204 -0.295 -2613 6810 -11113
C 0.720 -1.181 0.013 8831 -11805 3540
C 1.728 -2.047 -0.716 -3665 -792 -2269
O 2.985 -2.147 -0.278 1817 1038 744
F 1.663 -1.550 -2.014 903 62 -981
H -1.646 2.558 2.101 1179 624 -1053
H -2.782 1.598 1.637 655 424 -1136
H -2.798 3.007 0.686 825 514 98
H 0.179 0.042 -1.514 -459 203 3397
H 0.766 -1.572 0.977 -621 -87 2090
H 1.277 -3.116 -0.869 1185 1640 842
H 3.466 -1.275 -0.186 -1327 -1281 -209

## CC(C)(C)C[C@H](F)CC=O

Energy above the relaxed shape: 320 meV

25
positions, forces
C 1.163 0.635 -2.083 16 -23 20
C 0.396 0.864 -0.782 -92 76 138
C 1.053 2.010 -0.014 12 -7 2
C -1.048 1.233 -1.121 0 19 13
C 0.441 -0.450 0.010 1043 -416 -428
C -0.155 -0.526 1.359 -4836 2618 -28
F 0.525 0.217 2.293 932 -42 377
C -0.431 -1.880 1.894 776 -831 247
C -1.522 -2.657 1.216 -68 158 -172
O -2.239 -2.214 0.350 38 -60 37
H 1.159 1.539 -2.694 -10 -1 10
H 2.201 0.368 -1.882 -5 -1 1
H 0.711 -0.169 -2.666 -3 -12 -13
H 1.077 2.906 -0.636 0 -6 8
H 2.079 1.758 0.259 -4 10 -6
H 0.514 2.243 0.902 -9 2 -8
H -1.551 0.414 -1.638 -4 -2 -1
H -1.626 1.474 -0.229 3 -17 6
H -1.067 2.110 -1.769 12 -8 -6
H 1.483 -0.743 0.177 239 -19 -368
H -0.019 -1.227 -0.606 -3 -9 66
H -1.218 0.026 1.317 1963 -1156 -40
H 0.500 -2.449 1.821 -43 -391 145
H -0.676 -1.835 2.959 23 67 -36
H -1.650 -3.696 1.568 21 51 36

## CC(=O)CC(=C=O)[N+](=O)[O-]

Energy above the relaxed shape: 811 meV

15
positions, forces
C -1.711 1.280 -1.180 62 -2637 2623
C -0.951 0.044 -0.610 1462 4838 -1940
O -1.414 -0.988 -0.415 -2747 -4860 1067
C 0.542 0.221 -0.420 1451 -38 -1154
C 1.073 -0.725 0.605 -408 597 -324
C 1.774 -1.844 0.454 2304 -2665 -803
O 2.467 -2.785 0.227 -2245 2817 725
N 0.649 -0.460 1.929 3691 -4764 947
O -0.015 0.480 2.124 -2041 2442 1266
O 1.143 -1.311 2.791 -1508 2095 -1391
H -1.721 1.958 -0.365 -14 1115 387
H -2.692 1.026 -1.474 -1082 -451 -54
H -1.206 1.589 -2.000 1734 1493 -2337
H 0.798 1.256 -0.190 38 -87 248
H 1.067 0.017 -1.397 -697 105 741